# Isomers of C7H9F3O3 (computed, gas phase, 298.15 K, ±0.01 eV)

isomer: ΔH relative to the lowest isomer listed (eV)
O=CC[C@H](C[C@@H]1CO1)OC(F)(F)F: 0.000
O=CC[C@H](C[C@H]1CO1)OC(F)(F)F: 0.027